## Calculated conformers (gas phase, atoms numbered as in the SMILES, hydrogens last, ±0.1 kcal/mol)

### NC[C@]1(/C=C\[C@H]2CN2)CCCCC[C@H]1O

conformer: shape | ΔE (kcal/mol)
1: H16-N1-C2-C3 -170°; N1-C2-C3-C4 -56°; C2-C3-C4-C5 -56°; C4-C5-C6-C7 131°; C13-C14-O15-H37 176°; hydrogen bond O15-H···N1 1.94 Å | 0.00
2: H16-N1-C2-C3 -82°; N1-C2-C3-C4 49°; C2-C3-C4-C5 34°; C4-C5-C6-C7 169°; C13-C14-O15-H37 71° | 1.94
3: H16-N1-C2-C3 -172°; N1-C2-C3-C4 -54°; C2-C3-C4-C5 -54°; C4-C5-C6-C7 128°; C13-C14-O15-H37 173°; hydrogen bond O15-H···N1 1.93 Å | 3.15
4: H16-N1-C2-C3 -172°; N1-C2-C3-C4 -54°; C2-C3-C4-C5 -48°; C4-C5-C6-C7 -151°; C13-C14-O15-H37 175°; hydrogen bond O15-H···N1 1.96 Å | 4.11
5: H16-N1-C2-C3 -165°; N1-C2-C3-C4 -57°; C2-C3-C4-C5 168°; C4-C5-C6-C7 -143°; C13-C14-O15-H37 56°; hydrogen bond N1-H···O15 2.14 Å; hydrogen bond O15-H···N8 1.93 Å | 4.74

### CC#C/C=C/C=N/CO

1: C4-C5-C6-N7 180°; C6-N7-C8-O9 -128°; N7-C8-O9-H18 -46° | 0.00
2: C4-C5-C6-N7 -179°; C6-N7-C8-O9 1°; N7-C8-O9-H18 179° | 0.26
3: C4-C5-C6-N7 -179°; C6-N7-C8-O9 178°; N7-C8-O9-H18 3° | 1.30
4: C4-C5-C6-N7 -1°; C6-N7-C8-O9 0°; N7-C8-O9-H18 179° | 2.73
5: C4-C5-C6-N7 0°; C6-N7-C8-O9 -179°; N7-C8-O9-H18 1° | 3.88